Electron affinities of radicals (calculated, gas phase, 298.15 K, machine-learned potential, ±0.5 kcal/mol)

{"radical": "[CH2]C(=O)Nc1cc(C)no1", "anion": "[CH2-]C(=O)Nc1cc(C)no1", "electron_affinity_kcal_per_mol": 51.5}
{"radical": "CC(=O)[N]c1cc(C)no1", "anion": "CC(=O)[N-]c1cc(C)no1", "electron_affinity_kcal_per_mol": 70.0}